Reaction energies, computed (isolated molecules, 298.15 K, from a machine-learned potential, ±3 kJ/mol)

| reaction | type | ΔH (kJ/mol) | ΔG (kJ/mol) |
| --- | --- | --- | --- |
| CN=C(C)CSCS(C)(=O)=O + O -> CC(=O)CSCS(C)(=O)=O + CN | reverse of the imine formation with methylamine | 6 | 3 |
| CC(=O)CSCc1ccc(Cl)cc1 + Cl -> CC(=O)CSCc1ccccc1 + ClCl | reverse of the chlorination of the aromatic ring | 124 | 121 |
| CC(C)(C)C + CSCNC(C)=O -> CC(=O)NCSCC(C)(C)C + C | reverse of the exchange of groups with methane | -15 | -8 |
| CC(=O)NCSC(Cl)C(N)=O + Cl -> CC(=O)NCSCC(N)=O + ClCl | reverse of the chlorination of a saturated carbon | 106 | 103 |
| CC(=O)NCSCC1CC1Cl + Cl -> CC(=O)NCSCC1CC1 + ClCl | reverse of the chlorination of a saturated carbon | 122 | 118 |
| CC(=O)O + NCSCN -> CC(=O)NCSCN + O | reverse of the hydrolysis of the C(=O)-N bond | -22 | -17 |
| CC(=O)O + NCSCO -> CC(=O)NCSCO + O | reverse of the hydrolysis of the C(=O)-N bond | -28 | -22 |
| CS(=O)(=O)CSCNC(=O)CCl + Cl -> CC(=O)NCSCS(C)(=O)=O + ClCl | reverse of the chlorination of a saturated carbon | 110 | 104 |
| CC(=O)NCSC(Cl)c1ccccc1 + Cl -> CC(=O)NCSCc1ccccc1 + ClCl | reverse of the chlorination of a saturated carbon | 112 | 111 |
| CC(=O)NCSC(Cl)c1ccncc1 + Cl -> CC(=O)NCSCc1ccncc1 + ClCl | reverse of the chlorination of a saturated carbon | 107 | 106 |
| CC#N + CSCOC(C)=O -> CC(=O)OCSCC#N + C | reverse of the exchange of groups with methane | -1 | 9 |
| CC(=O)O + O=C(O)CSCO -> CC(=O)OCSCC(=O)O + O | reverse of the hydrolysis of the C(=O)-O bond | -10 | -2 |